# Vibrations, computed (isolated molecules, harmonic)

## CC(C)(C)C/C=C/c1cccc(CN)c1, C14H21N

Vibrational wavenumbers, cm⁻¹: 10, 32, 46, 50, 77, 126, 134, 221, 226, 244, 247, 274, 286, 298, 322, 325, 344, 374, 408, 425, 437, 452, 513, 539, 621, 646, 709, 741, 760, 803, 849, 875, 897, 906, 916, 925, 935, 951, 953, 961, 983, 990, 996, 1015, 1035, 1058, 1097, 1100, 1112, 1155, 1181, 1185, 1190, 1237, 1265, 1281, 1304, 1322, 1327, 1346, 1350, 1369, 1376, 1392, 1401, 1402, 1428, 1476, 1482, 1486, 1492, 1493, 1498, 1511, 1514, 1521, 1524, 1629, 1652, 1667, 1704, 3009, 3021, 3023, 3028, 3053, 3060, 3096, 3097, 3100, 3100, 3103, 3105, 3111, 3132, 3151, 3168, 3168, 3176, 3198, 3489, 3572
Zero-point energy: 200.7 kcal/mol
Entropy at 298.15 K (vibrations below 60 cm^-1 counted as 60): 537.1 J/(mol K)
Rotational constants (GHz): 1.126, 0.239, 0.213

## C#C/C=C/[C@@H]1C[C@@H]1[S@](C)=O, C8H10OS

Vibrational wavenumbers, cm⁻¹: 46, 67, 116, 120, 169, 211, 234, 244, 307, 326, 362, 437, 491, 526, 547, 615, 644, 655, 699, 835, 844, 852, 922, 950, 972, 986, 998, 1038, 1062, 1080, 1110, 1120, 1180, 1223, 1282, 1314, 1325, 1332, 1411, 1455, 1471, 1481, 1681, 2158, 3043, 3138, 3150, 3155, 3156, 3159, 3168, 3189, 3239, 3463
Zero-point energy: 98.3 kcal/mol
Entropy at 298.15 K (vibrations below 60 cm^-1 counted as 60): 435.9 J/(mol K)
Rotational constants (GHz): 2.496, 0.561, 0.496

## C#C/C=C/[C@@H]1C[C@H]1[S@](C)=O, C8H10OS

Vibrational wavenumbers, cm⁻¹: 52, 57, 100, 126, 154, 196, 220, 281, 290, 332, 376, 408, 479, 483, 551, 614, 658, 665, 700, 830, 882, 902, 911, 947, 954, 977, 992, 1031, 1080, 1086, 1111, 1125, 1190, 1215, 1257, 1297, 1325, 1331, 1412, 1452, 1470, 1481, 1684, 2158, 3043, 3144, 3149, 3150, 3160, 3163, 3166, 3169, 3243, 3463
Zero-point energy: 98.2 kcal/mol
Entropy at 298.15 K (vibrations below 60 cm^-1 counted as 60): 439.7 J/(mol K)
Rotational constants (GHz): 2.748, 0.483, 0.448

## OCCc1cc[nH]c1[C@@H](O)c1ccccc1, C13H15NO2

Vibrational wavenumbers, cm⁻¹: 48, 56, 72, 96, 140, 169, 193, 204, 227, 292, 305, 360, 379, 409, 414, 463, 472, 492, 526, 620, 626, 652, 662, 694, 707, 713, 727, 751, 804, 855, 865, 870, 873, 916, 946, 962, 998, 1010, 1017, 1030, 1048, 1062, 1080, 1095, 1102, 1114, 1155, 1172, 1194, 1212, 1217, 1227, 1262, 1289, 1308, 1331, 1350, 1359, 1380, 1396, 1424, 1449, 1465, 1480, 1483, 1498, 1512, 1519, 1528, 1620, 1631, 1650, 3018, 3025, 3035, 3074, 3113, 3174, 3182, 3192, 3200, 3207, 3239, 3273, 3662, 3677, 3789
Zero-point energy: 163.1 kcal/mol
Entropy at 298.15 K (vibrations below 60 cm^-1 counted as 60): 491.0 J/(mol K)
Rotational constants (GHz): 0.845, 0.410, 0.383

## CC(=O)O/C=C/OCC(C)(C)C, C9H16O3

Vibrational wavenumbers, cm⁻¹: 22, 36, 54, 69, 90, 114, 165, 209, 210, 238, 266, 266, 322, 341, 367, 377, 388, 423, 437, 500, 600, 626, 679, 785, 794, 938, 939, 948, 953, 957, 964, 970, 1013, 1015, 1066, 1071, 1089, 1152, 1240, 1248, 1262, 1280, 1305, 1321, 1330, 1343, 1402, 1404, 1411, 1413, 1438, 1481, 1486, 1488, 1493, 1495, 1503, 1513, 1520, 1529, 1722, 1808, 2991, 3026, 3029, 3034, 3038, 3068, 3100, 3103, 3103, 3110, 3123, 3126, 3142, 3184, 3215, 3267
Zero-point energy: 150.9 kcal/mol
Entropy at 298.15 K (vibrations below 60 cm^-1 counted as 60): 503.5 J/(mol K)
Rotational constants (GHz): 2.399, 0.320, 0.302

## CC(=O)O/C=C\OCC(C)(C)C, C9H16O3

Vibrational wavenumbers, cm⁻¹: 12, 28, 51, 65, 68, 127, 149, 161, 217, 226, 263, 268, 300, 332, 344, 404, 409, 436, 512, 527, 606, 640, 714, 738, 778, 882, 937, 947, 954, 960, 961, 967, 998, 1040, 1071, 1079, 1087, 1129, 1163, 1238, 1260, 1265, 1298, 1312, 1328, 1391, 1401, 1403, 1410, 1422, 1441, 1481, 1485, 1487, 1493, 1496, 1503, 1513, 1520, 1529, 1750, 1813, 2992, 3026, 3029, 3033, 3040, 3067, 3099, 3102, 3103, 3110, 3125, 3128, 3142, 3184, 3185, 3265
Zero-point energy: 150.7 kcal/mol
Entropy at 298.15 K (vibrations below 60 cm^-1 counted as 60): 507.6 J/(mol K)
Rotational constants (GHz): 2.173, 0.344, 0.319